# Calculated bond dissociation enthalpies (isolated molecules, 298.15 K, ±0.5 kcal/mol)

## OCC1CCC(S)CC1

bond	radicals formed	bond dissociation enthalpy (kcal/mol)
C-O	hydroxyl radical, [OH] + [CH2]C1CCC(S)CC1	94.5
C-C	[CH2]O + SC1CC[CH]CC1	86.0
C-S	OCC1CC[CH]CC1 + sulfanyl radical, [SH]	75.2
O-H	[O]CC1CCC(S)CC1 + hydrogen atom, [H]	104.6
C-H	O[CH]C1CCC(S)CC1 + hydrogen atom, [H]	95.2
C-H	OC[C]1CCC(S)CC1 + hydrogen atom, [H]	97.8
C-H	OCC1[CH]CC(S)CC1 + hydrogen atom, [H]	99.4
C-H	OCC1C[CH]C(S)CC1 + hydrogen atom, [H]	99.7
C-H	OCC1CC[C](S)CC1 + hydrogen atom, [H]	93.3
S-H	OCC1CCC([S])CC1 + hydrogen atom, [H]	87.7

## OCCC1CCC(C2CO2)CC1

bond	radicals formed	bond dissociation enthalpy (kcal/mol)
C-O	hydroxyl radical, [OH] + [CH2]CC1CCC(C2CO2)CC1	92.4
C-C	[CH2]O + [CH2]C1CCC(C2CO2)CC1	84.9
C-C	[CH2]CO + [CH]1CCC(C2CO2)CC1	87.5
C-C	OCCC1CC[CH]CC1 + [CH]1CO1	95.0
O-H	[O]CCC1CCC(C2CO2)CC1 + hydrogen atom, [H]	103.6
C-H	O[CH]CC1CCC(C2CO2)CC1 + hydrogen atom, [H]	93.2
C-H	OC[CH]C1CCC(C2CO2)CC1 + hydrogen atom, [H]	98.6
C-H	OCC[C]1CCC(C2CO2)CC1 + hydrogen atom, [H]	96.1
C-H	OCCC1[CH]CC(C2CO2)CC1 + hydrogen atom, [H]	98.0
C-H	OCCC1C[CH]C(C2CO2)CC1 + hydrogen atom, [H]	99.3
C-H	OCCC1CC[C](C2CO2)CC1 + hydrogen atom, [H]	94.4
C-H	OCCC1CCC([C]2CO2)CC1 + hydrogen atom, [H]	101.6
C-H	OCCC1CCC(C2[CH]O2)CC1 + hydrogen atom, [H]	103.0